Conformers of FC/C=C/OCCCl (computed, isolated molecules, atoms numbered as in the SMILES, hydrogens last, ±0.004 eV)

conformer: shape | energy above the lowest (eV)
1: F1-C2-C3-C4 112°; C3-C4-O5-C6 1°; C4-O5-C6-C7 179°; O5-C6-C7-Cl8 -180° | 0.000
2: F1-C2-C3-C4 -113°; C3-C4-O5-C6 0°; C4-O5-C6-C7 178°; O5-C6-C7-Cl8 -70° | 0.017
3: F1-C2-C3-C4 111°; C3-C4-O5-C6 2°; C4-O5-C6-C7 80°; O5-C6-C7-Cl8 -179° | 0.032
4: F1-C2-C3-C4 113°; C3-C4-O5-C6 4°; C4-O5-C6-C7 77°; O5-C6-C7-Cl8 66° | 0.067
5: F1-C2-C3-C4 2°; C3-C4-O5-C6 -1°; C4-O5-C6-C7 -179°; O5-C6-C7-Cl8 69° | 0.093